# Conformers (computed, gas phase, atoms numbered as in the SMILES, hydrogens last, from a machine-learned potential, ±0.4 kJ/mol)

## C#C[C@@H]1CCN(N(C)C)C1

conformer: shape, relative energy (kJ/mol)
1: C5-N6-N7-C8 -82°, 0.00
2: C5-N6-N7-C8 -85°, 3.51
3: C5-N6-N7-C8 80°, 5.79
4: C5-N6-N7-C8 180°, 7.25
5: C5-N6-N7-C8 -156°, 11.53

## C#C[C@@H]1CCN(N)C1

1: C5-N6-N7-H15 163°, 0.00
2: C5-N6-N7-H15 -162°, 3.08
3: C5-N6-N7-H15 68°, 9.13
4: C5-N6-N7-H15 -71°, 11.64

## C#C[C@@H]1CCN(NC(C)=O)C1

1: C5-N6-N7-C8 68°; N6-N7-C8-C9 178°, 0.00
2: C5-N6-N7-C8 -60°; N6-N7-C8-C9 -178°, 2.57
3: C5-N6-N7-C8 126°; N6-N7-C8-C9 -4°, 3.64
4: C5-N6-N7-C8 -130°; N6-N7-C8-C9 7°, 5.84
5: C5-N6-N7-C8 -113°; N6-N7-C8-C9 -6°, 6.00

## C#C[C@@H]1CCN(O)C1

1: C5-N6-O7-H15 -125°, 0.00
2: C5-N6-O7-H15 126°, 3.34
3: C5-N6-O7-H15 -123°, 5.77
4: C5-N6-O7-H15 129°, 5.82

## C#C[C@@H]1CCN(S)C1

1: C5-N6-S7-H15 -62°, 0.00
2: C5-N6-S7-H15 63°, 3.36
3: C5-N6-S7-H15 59°, 8.29
4: C5-N6-S7-H15 121°, 9.58

## C#C[C@@H]1CCN([N+](=O)[O-])C1

1: C5-N6-N7-O8 165°, 0.00
2: C5-N6-N7-O8 -165°, 0.26